Interaction energies, calculated (gas phase, molecules kept rigid in the shapes that they have in contact, zero with the same shapes far apart, ±0.1 kcal/mol):

**O=S(=O)(O)CF and ethylene, C=C, H···C**

distance (Å): energy (kcal/mol)
1.85: -3.1
2.05: -6.0
2.25: -6.6
2.45: -6.3
2.65: -5.5
2.95: -4.1
3.25: -3.0
3.75: -1.7
4.25: -1.0
5.25: -0.4
6.25: -0.1
8.25: 0.0

**ethane, CC and fluoroform, FC(F)F, C···C**

3.19: -0.3
3.39: -1.1
3.59: -1.3
3.79: -1.2
3.99: -1.0
4.29: -0.7
4.59: -0.5
5.09: -0.3
5.59: -0.1
6.59: -0.1
7.59: 0.0
9.59: 0.0

**C#CC[P@@H]C=C and chloromethane, CCl, P···Cl**

3.97: -2.3
4.17: -3.7
4.37: -4.1
4.57: -3.9
4.77: -3.4
5.07: -2.7
5.37: -2.0
5.87: -1.2
6.37: -0.8
7.37: -0.3
8.37: -0.1
10.37: 0.0